Conformers (computed, gas phase, atoms numbered as in the SMILES, hydrogens last, from a machine-learned potential, ±0.4 kJ/mol)

**OCc1cnnc2c(F)ccc(O)c12**

conformer: shape | ΔE (kJ/mol)
1: H15-O1-C2-C3 -58°; O1-C2-C3-C4 120°; C11-C12-O13-H21 -149°; hydrogen bond O13-H···O1 1.75 Å | 0.00
2: H15-O1-C2-C3 173°; O1-C2-C3-C4 -118°; C11-C12-O13-H21 148°; hydrogen bond O13-H···O1 1.75 Å | 4.61
3: H15-O1-C2-C3 76°; O1-C2-C3-C4 111°; C11-C12-O13-H21 3° | 10.27
4: H15-O1-C2-C3 179°; O1-C2-C3-C4 0°; C11-C12-O13-H21 0° | 15.92

**CC(C)(C#N)C[N+](=O)[O-]**

1: C1-C2-C6-N7 -63°; C2-C6-N7-O8 89° | 0.00
2: C1-C2-C6-N7 171°; C2-C6-N7-O8 75° | 4.23

17
CC(C)(C#N)C[N+](=O)[O-] conformer 1, 0.00 kJ/mol
C -0.4077 0.7937 -1.2915
C -0.3572 -0.2894 -0.2102
C 0.7919 -1.2671 -0.4722
C -1.6275 -1.0346 -0.2256
N -2.6271 -1.6162 -0.2283
C -0.2794 0.3176 1.2039
N 0.9769 1.1031 1.3680
O 0.9431 2.2844 1.0581
O 1.9616 0.5051 1.7748
H 0.5279 1.3484 -1.3053
H -1.2215 1.4930 -1.1108
H -0.5537 0.3304 -2.2648
H 1.7392 -0.7323 -0.4811
H 0.8370 -2.0373 0.2949
H 0.6510 -1.7441 -1.4396
H -0.2551 -0.4630 1.9573
H -1.0995 1.0082 1.3724

17
CC(C)(C#N)C[N+](=O)[O-] conformer 2, 4.23 kJ/mol
C 1.0892 -1.3843 0.3731
C -0.0056 -0.4012 -0.0599
C 0.2959 0.1570 -1.4526
C -1.2843 -1.1317 -0.0931
N -2.2510 -1.7644 -0.1366
C -0.0541 0.7151 0.9908
N -0.9397 1.8319 0.5526
O -2.1424 1.6399 0.6109
O -0.3975 2.8447 0.1343
H 2.0541 -0.8789 0.3733
H 1.1325 -2.2198 -0.3218
H 0.8935 -1.7766 1.3695
H 0.3839 -0.6616 -2.1634
H -0.4922 0.8244 -1.7952
H 1.2346 0.7089 -1.4306
H 0.9346 1.1447 1.1147
H -0.4515 0.3518 1.9341

**CCc1c(Cl)c(Cl)c(C=O)c(F)c1[N+](=O)[O-]**

1: C1-C2-C3-C4 -82°; C6-C8-C9-O10 159°; C11-C13-N14-O15 -70° | 0.00
2: C1-C2-C3-C4 82°; C6-C8-C9-O10 160°; C11-C13-N14-O15 70° | 0.09